Computed isomers of C9H11F3N2O2 (gas phase, 298.15 K, ±0.03 eV):

isomer	ΔH relative to the lowest isomer listed (eV)
CC(C)(C)C(=O)n1ccnc1OC(F)(F)F	0.000
FC(F)(F)O[C@H]1CCOCCc2nc[nH]c21	0.147
COc1cc(C)cc(NN)c1OC(F)(F)F	1.234
CCO[C@H]1C[C@H](C(F)(F)F)Cc2onnc21	1.433
CN(CC1(OC(F)(F)F)CC1)c1cnco1	1.590